Calculated enthalpies of homolysis of CC(C)(C)c1cnns1 (isolated molecules, 298.15 K, some bonds left out, from a machine-learned potential, ±0.02 eV)

| bond | radicals formed | enthalpy of homolysis (eV) |
| --- | --- | --- |
| C-H | [CH2]C(C)(C)c1cnns1 + hydrogen atom ([H]) | 4.466 |
| C-C | tert-butyl radical (C[C](C)C) + [c]1cnns1 | 4.630 |
| C-H | CC(C)(C)c1[c]nns1 + hydrogen atom ([H]) | 5.024 |